Calculated enthalpies of isomers of C6H7BrO4 (isolated molecules, 298.15 K, ±0.009 eV)

isomer: enthalpy above the lowest of these (eV)
COC(=O)[C@@H]1C(=O)OC[C@H]1Br: 0.000
COC(=O)[C@@H]1C(=O)OC[C@@H]1Br: 0.067